Reaction energies, computed (gas phase, 298.15 K, ±1.9 kJ/mol):

reaction	type	ΔH (kJ/mol)	ΔG (kJ/mol)
CBCC(O)Cl + Cl → CBCCO + ClCl	reverse of the chlorination of a saturated carbon	148.7	146.0
CBC(Cl)CO + Cl → CBCCO + ClCl	reverse of the chlorination of a saturated carbon	126.7	123.2
CBC + CCO → CBCCO + C	reverse of the exchange of groups with methane	-4.6	2.8
CBCC=O + [H][H] → CBCCO	reverse of the loss of hydrogen from the alcohol	-62.1	-25.1